Conformers (computed, gas phase, atoms numbered as in the SMILES, hydrogens last, machine-learned potential, ±0.1 kcal/mol)

CO[C@@H](C[C@H]1N[C@@]1(C)C(F)F)c1nnc[nH]1

| conformer | shape | relative energy (kcal/mol) |
| --- | --- | --- |
| 1 | C1-O2-C3-C4 166°; O2-C3-C4-C5 40°; C3-C4-C5-N6 76°; N6-C7-C9-F10 -91°; O2-C3-C12-N13 96°; hydrogen bond N16-H···N6 1.91 Å | 0.00 |
| 2 | C1-O2-C3-C4 167°; O2-C3-C4-C5 38°; C3-C4-C5-N6 73°; N6-C7-C9-F10 147°; O2-C3-C12-N13 96°; hydrogen bond N16-H···N6 1.92 Å | 1.73 |
| 3 | C1-O2-C3-C4 82°; O2-C3-C4-C5 -169°; C3-C4-C5-N6 77°; N6-C7-C9-F10 -94°; O2-C3-C12-N13 -178° | 3.15 |
| 4 | C1-O2-C3-C4 80°; O2-C3-C4-C5 -172°; C3-C4-C5-N6 76°; N6-C7-C9-F10 149°; O2-C3-C12-N13 175° | 3.16 |
| 5 | C1-O2-C3-C4 87°; O2-C3-C4-C5 68°; C3-C4-C5-N6 -152°; N6-C7-C9-F10 33°; O2-C3-C12-N13 -168° | 5.33 |

CO[C@@H](C[C@H]1N[C@]1(C)C(F)F)c1nnc[nH]1

| conformer | shape | relative energy (kcal/mol) |
| --- | --- | --- |
| 1 | C1-O2-C3-C4 162°; O2-C3-C4-C5 -177°; C3-C4-C5-N6 -164°; N6-C7-C9-F10 -33°; O2-C3-C12-N13 151° | 0.00 |
| 2 | C1-O2-C3-C4 168°; O2-C3-C4-C5 57°; C3-C4-C5-N6 91°; N6-C7-C9-F10 87°; O2-C3-C12-N13 110°; hydrogen bond N16-H···N6 2.13 Å | 1.09 |
| 3 | C1-O2-C3-C4 169°; O2-C3-C4-C5 58°; C3-C4-C5-N6 90°; N6-C7-C9-F10 -163°; O2-C3-C12-N13 111°; hydrogen bond N16-H···N6 2.15 Å | 2.19 |
| 4 | C1-O2-C3-C4 80°; O2-C3-C4-C5 -172°; C3-C4-C5-N6 72°; N6-C7-C9-F10 79°; O2-C3-C12-N13 -179° | 2.34 |
| 5 | C1-O2-C3-C4 163°; O2-C3-C4-C5 -64°; C3-C4-C5-N6 -153°; N6-C7-C9-F10 82°; O2-C3-C12-N13 143° | 2.79 |

CO[C@@H](C/C=C(/F)Cl)N(O)[C@@H](O)N[C@@H]1CC[C@@H](NO)C1

| conformer | shape | relative energy (kcal/mol) |
| --- | --- | --- |
| 1 | C1-O2-C3-C4 149°; O2-C3-C4-C5 46°; C3-C4-C5-C6 128°; O2-C3-N9-O10 70°; C3-N9-O10-H28 -174°; hydrogen bond O10-H···N13 2.08 Å; hydrogen bond O12-H···O2 1.94 Å | 0.00 |
| 2 | C1-O2-C3-C4 90°; O2-C3-C4-C5 62°; C3-C4-C5-C6 128°; O2-C3-N9-O10 -179°; C3-N9-O10-H28 151° | 0.59 |
| 3 | C1-O2-C3-C4 141°; O2-C3-C4-C5 179°; C3-C4-C5-C6 94°; O2-C3-N9-O10 -49°; C3-N9-O10-H28 48°; hydrogen bond O10-H···O2 2.16 Å | 0.72 |
| 4 | C1-O2-C3-C4 127°; O2-C3-C4-C5 -63°; C3-C4-C5-C6 -103°; O2-C3-N9-O10 173°; C3-N9-O10-H28 -71°; hydrogen bond O10-H···O12 2.14 Å | 2.79 |
| 5 | C1-O2-C3-C4 90°; O2-C3-C4-C5 -179°; C3-C4-C5-C6 94°; O2-C3-N9-O10 53°; C3-N9-O10-H28 -60° | 3.61 |

CO[C@@H](C/C=C(/F)Cl)N(O)[C@@H](O)N[C@H]1CC[C@H](NO)C1

| conformer | shape | relative energy (kcal/mol) |
| --- | --- | --- |
| 1 | C1-O2-C3-C4 156°; O2-C3-C4-C5 -65°; C3-C4-C5-C6 -110°; O2-C3-N9-O10 70°; C3-N9-O10-H28 120°; hydrogen bond O12-H···O2 1.95 Å | 0.00 |
| 2 | C1-O2-C3-C4 160°; O2-C3-C4-C5 179°; C3-C4-C5-C6 110°; O2-C3-N9-O10 71°; C3-N9-O10-H28 128°; hydrogen bond O12-H···O2 1.94 Å | 0.00 |
| 3 | C1-O2-C3-C4 121°; O2-C3-C4-C5 54°; C3-C4-C5-C6 103°; O2-C3-N9-O10 170°; C3-N9-O10-H28 110° | 0.99 |
| 4 | C1-O2-C3-C4 -55°; O2-C3-C4-C5 -52°; C3-C4-C5-C6 132°; O2-C3-N9-O10 -68°; C3-N9-O10-H28 -121°; hydrogen bond O12-H···O2 1.96 Å | 1.76 |
| 5 | C1-O2-C3-C4 72°; O2-C3-C4-C5 36°; C3-C4-C5-C6 -129°; O2-C3-N9-O10 -68°; C3-N9-O10-H28 -122°; hydrogen bond O12-H···O2 1.88 Å | 2.82 |

CO[C@@H](CCCc1cnsc1)[C@@](C)(c1ccnnn1)[C@H](S)N(C)C

| conformer | shape | relative energy (kcal/mol) |
| --- | --- | --- |
| 1 | C1-O2-C3-C4 113°; O2-C3-C4-C5 -67°; C3-C4-C5-C6 -180°; C4-C5-C6-C7 180°; C5-C6-C7-C8 -179° | 0.00 |
| 2 | C1-O2-C3-C4 106°; O2-C3-C4-C5 -62°; C3-C4-C5-C6 -66°; C4-C5-C6-C7 -177°; C5-C6-C7-C8 79° | 0.04 |
| 3 | C1-O2-C3-C4 102°; O2-C3-C4-C5 -75°; C3-C4-C5-C6 -165°; C4-C5-C6-C7 66°; C5-C6-C7-C8 70° | 1.82 |
| 4 | C1-O2-C3-C4 84°; O2-C3-C4-C5 70°; C3-C4-C5-C6 -67°; C4-C5-C6-C7 -59°; C5-C6-C7-C8 -54° | 2.28 |
| 5 | C1-O2-C3-C4 109°; O2-C3-C4-C5 -63°; C3-C4-C5-C6 -62°; C4-C5-C6-C7 -54°; C5-C6-C7-C8 -49° | 2.85 |

CO[C@@H](CCNc1ccc(C(N)=O)cc1)Cc1cscn1

| conformer | shape | relative energy (kcal/mol) |
| --- | --- | --- |
| 1 | C1-O2-C3-C4 80°; O2-C3-C4-C5 70°; C3-C4-C5-N6 -59°; C4-C5-N6-C7 173°; C5-N6-C7-C8 17°; hydrogen bond N6-H···O2 2.04 Å | 0.00 |
| 2 | C1-O2-C3-C4 78°; O2-C3-C4-C5 70°; C3-C4-C5-N6 -59°; C4-C5-N6-C7 173°; C5-N6-C7-C8 -165°; hydrogen bond N6-H···O2 2.04 Å | 0.03 |
| 3 | C1-O2-C3-C4 159°; O2-C3-C4-C5 56°; C3-C4-C5-N6 74°; C4-C5-N6-C7 172°; C5-N6-C7-C8 13°; hydrogen bond N6-H···N21 2.10 Å | 0.27 |
| 4 | C1-O2-C3-C4 84°; O2-C3-C4-C5 71°; C3-C4-C5-N6 -60°; C4-C5-N6-C7 173°; C5-N6-C7-C8 15°; hydrogen bond N6-H···O2 2.04 Å | 0.33 |
| 5 | C1-O2-C3-C4 75°; O2-C3-C4-C5 175°; C3-C4-C5-N6 60°; C4-C5-N6-C7 -170°; C5-N6-C7-C8 163° | 0.74 |